**Isomers of C7H16N2, calculated (gas phase, 298.15 K, ±0.8 kJ/mol)**

isomer: relative enthalpy (kJ/mol)
- C[C@H]1CC[C@@](N)(CN)C1: 0
- C[C@H]1CC[C@](N)(CN)C1: 0